Electron affinities of radicals (calculated, gas phase, 298.15 K, ±0.6 kcal/mol)

{"radical": "O=Cc1cccc(S(=O)(=O)[N]CC(=O)O)c1", "anion": "O=Cc1cccc(S(=O)(=O)[N-]CC(=O)O)c1", "electron_affinity_kcal_per_mol": 97.1}
{"radical": "O=Cc1cccc(S(=O)(=O)N[CH]C(=O)O)c1", "anion": "O=Cc1cccc(S(=O)(=O)N[CH-]C(=O)O)c1", "electron_affinity_kcal_per_mol": 56.8}
{"radical": "[O]C(=O)CNS(=O)(=O)c1cccc(C=O)c1", "anion": "O=Cc1cccc(S(=O)(=O)NCC(=O)[O-])c1", "electron_affinity_kcal_per_mol": 104.7}
{"radical": "O=Cc1cccc(S(=O)(=O)[N]CC(F)(F)F)c1", "anion": "O=Cc1cccc(S(=O)(=O)[N-]CC(F)(F)F)c1", "electron_affinity_kcal_per_mol": 88.6}
{"radical": "O=Cc1cccc(S(=O)(=O)[N]CC2CC2)c1", "anion": "O=Cc1cccc(S(=O)(=O)[N-]CC2CC2)c1", "electron_affinity_kcal_per_mol": 78.7}
{"radical": "[O]c1cccc(S(=O)(=O)NCBr)c1", "anion": "O=S(=O)(NCBr)c1cccc([O-])c1", "electron_affinity_kcal_per_mol": 69.5}
{"radical": "O=S(=O)(NCBr)c1cccc([S])c1", "anion": "O=S(=O)(NCBr)c1cccc([S-])c1", "electron_affinity_kcal_per_mol": 67.3}